Bonds broken and formed, calculated (gas phase, 298.15 K, bond dissociation enthalpies in kJ/mol, machine-learned potential, ±3 kJ/mol)

NCc1cccc(S(=O)(=O)NCC2CC2)c1 + chlorine (ClCl) → hydrogen chloride (Cl) + NCc1cccc(S(=O)(=O)NCC2CC2)c1Cl: ΔH -114 kJ/mol
  broken: H-C in NCc1cccc(S(=O)(=O)NCC2CC2)c1 477, Cl-Cl in chlorine (ClCl) 242
  formed: H-Cl in hydrogen chloride (Cl) 431, C-Cl in NCc1cccc(S(=O)(=O)NCC2CC2)c1Cl 402

CC(C)c1cccc2cc([N+](=O)[O-])[nH]c12 + chlorine (ClCl) → chloromethane (CCl) + CC(Cl)c1cccc2cc([N+](=O)[O-])[nH]c12: ΔH -95 kJ/mol
  broken: C-C in CC(C)c1cccc2cc([N+](=O)[O-])[nH]c12 314, Cl-Cl in chlorine (ClCl) 242
  formed: C-Cl in chloromethane (CCl) 350, C-Cl in CC(Cl)c1cccc2cc([N+](=O)[O-])[nH]c12 301

CC(C)C=NOC(=O)CC(N)=O + hydrogen ([H][H]) → propane (CCC) + C=NOC(=O)CC(N)=O: ΔH -12 kJ/mol
  broken: C-C in CC(C)C=NOC(=O)CC(N)=O 404, H-H in hydrogen ([H][H]) 435
  formed: C-H in propane (CCC) 412, C-H in C=NOC(=O)CC(N)=O 439

O=CC1CCN(Cc2ccccc2)C(=O)C1 + bromine (BrBr) → O=CBr + O=C1CC(Br)CCN1Cc1ccccc1: ΔH -45 kJ/mol
  broken: C-C in O=CC1CCN(Cc2ccccc2)C(=O)C1 343, Br-Br in bromine (BrBr) 192
  formed: C-Br in O=CBr 283, C-Br in O=C1CC(Br)CCN1Cc1ccccc1 297

N#Cc1ccc2cc(C3CC3)oc2c1 + chlorine (ClCl) → hydrogen chloride (Cl) + N#Cc1ccc2cc(C3(Cl)CC3)oc2c1: ΔH -111 kJ/mol
  broken: H-C in N#Cc1ccc2cc(C3CC3)oc2c1 399, Cl-Cl in chlorine (ClCl) 242
  formed: H-Cl in hydrogen chloride (Cl) 431, C-Cl in N#Cc1ccc2cc(C3(Cl)CC3)oc2c1 321

CC(=O)CCCC(O)Cl + ammonia (N) → NCCC(O)Cl + acetone (CC(C)=O): ΔH 26 kJ/mol
  broken: C-C in CC(=O)CCCC(O)Cl 356, N-H in ammonia (N) 449
  formed: C-N in NCCC(O)Cl 376, C-H in acetone (CC(C)=O) 403